Computed conformers of CCO[C@H]1[C@H](OC)N[C@H]2CCC[C@@]12OC (isolated molecules, atoms numbered as in the SMILES, hydrogens last, from a machine-learned potential, ±0.4 kJ/mol)

conformer: shape | ΔE (kJ/mol)
1: C1-C2-O3-C4 -178°; C2-O3-C4-C5 75°; C4-C5-O6-C7 177°; C12-C13-O14-C15 71° | 0.0
2: C1-C2-O3-C4 75°; C2-O3-C4-C5 70°; C4-C5-O6-C7 177°; C12-C13-O14-C15 73° | 4.4
3: C1-C2-O3-C4 -75°; C2-O3-C4-C5 90°; C4-C5-O6-C7 177°; C12-C13-O14-C15 74° | 4.4
4: C1-C2-O3-C4 -72°; C2-O3-C4-C5 175°; C4-C5-O6-C7 77°; C12-C13-O14-C15 -163° | 6.7
5: C1-C2-O3-C4 -179°; C2-O3-C4-C5 166°; C4-C5-O6-C7 -52°; C12-C13-O14-C15 -53° | 9.8